# Heats of reaction (calculated, isolated molecules, 298.15 K, ±0.5 to 1.1 kcal/mol)

reaction: type; ΔH (kcal/mol); ΔG (kcal/mol)
- CC(N=[N+]=[N-])C1CCC1 + methane (C) → ethane (CC) + [N-]=[N+]=NCC1CCC1: exchange of groups with methane; 6.3; 5.3
- CC(N=[N+]=[N-])C1CCC1 + hydrogen ([H][H]) → CC(N)C1CCC1 + nitrogen (N#N): reduction of the azide with hydrogen; -75.7; -77.5
- CNC1(Cn2ccnn2)c2nncnc2CC1O + nitric acid (O[N+](=O)[O-]) → CNC1(Cn2cc([N+](=O)[O-])nn2)c2nncnc2CC1O + water (O): nitration of the aromatic ring with nitric acid; -22.3; -21.2
- CNC1(Cn2ccnn2)c2nncnc2CC1O + nitric acid (O[N+](=O)[O-]) → CNC1(Cn2nncc2[N+](=O)[O-])c2nncnc2CC1O + water (O): nitration of the aromatic ring with nitric acid; -19.9; -18.1
- CC(=O)Oc1nc(-c2ccccc2)cs1 + nitric acid (O[N+](=O)[O-]) → CC(=O)Oc1nc(-c2ccccc2[N+](=O)[O-])cs1 + water (O): nitration of the aromatic ring with nitric acid; -25.3; -23.5
- CC(=O)Oc1nc(-c2ccccc2)cs1 + nitric acid (O[N+](=O)[O-]) → CC(=O)Oc1nc(-c2ccccc2)c([N+](=O)[O-])s1 + water (O): nitration of the aromatic ring with nitric acid; -23.4; -21.6
- COC(=O)NCN + chlorine (ClCl) → NCNC(=O)OCCl + hydrogen chloride (Cl): chlorination of a saturated carbon; -29.1; -28.4
- COC(=O)NCN + water (O) → COC(=O)O + NCN: hydrolysis of the C(=O)-N bond; 9.0; 8.6
- C=CCCCCCF + hydrogen bromide (Br) → CC(Br)CCCCCF: addition of hydrogen bromide to the C=C bond; -19.7; -8.3
- C=CCCCCCF + methane (C) → ethylene (C=C) + CCCCCCF: exchange of groups with methane; 5.0; 4.2
- CSc1cccc(CCC=O)c1 + methanol (CO) → COC(O)CCc1cccc(SC)c1: addition of methanol to the carbonyl group; -10.9; 2.1
- CSc1cccc(CCC=O)c1 + methane (C) → propanal (CCC=O) + CSc1cccc(C)c1: exchange of groups with methane; 3.9; 0.3
- Cc1ccc(N2C(=O)CC(=O)NC2=O)cc1 + chlorine (ClCl) → Cc1ccc(N2C(=O)CC(=O)NC2=O)cc1Cl + hydrogen chloride (Cl): chlorination of the aromatic ring; -29.5; -28.2
- Cc1ccc(N2C(=O)CC(=O)NC2=O)cc1 + nitric acid (O[N+](=O)[O-]) → Cc1ccc(N2C(=O)CC(=O)NC2=O)cc1[N+](=O)[O-] + water (O): nitration of the aromatic ring with nitric acid; -27.5; -24.9
- C=CONC1C(O)CCCC1C#N → C=CONC1=CCCCC1C#N + water (O): loss of water; 12.4; 0.4
- C=CONC1C(O)CCCC1C#N + water (O) → C=CONC1C(O)CCCC1C(N)=O: addition of water to the C≡N bond; -17.3; -5.6
- C#CC=CC[N+](=O)[O-] + hydrogen chloride (Cl) → C#CCC(Cl)C[N+](=O)[O-]: addition of hydrogen chloride to the C=C bond; -12.6; -1.8
- C#CC=CC[N+](=O)[O-] + hydrogen ([H][H]) → C=CC=CC[N+](=O)[O-]: hydrogenation of the C#C bond to C=C; -42.8; -34.0
- CC(=O)CPCOC(F)(F)F + chlorine (ClCl) → CC(=O)C(Cl)PCOC(F)(F)F + hydrogen chloride (Cl): chlorination of a saturated carbon; -25.2; -24.5
- CC(=O)CPCOC(F)(F)F + methane (C) → ethane (CC) + O=CCPCOC(F)(F)F: exchange of groups with methane; 11.0; 10.3